Calculated reaction enthalpies from bond strengths (gas phase, 298.15 K, bond dissociation enthalpies in kcal/mol, ±0.6 kcal/mol)

Fc1ccc(-c2ccccc2)nn1 + C -> CF + c1ccc(-c2cccnn2)cc1; broken F-C in Fc1ccc(-c2ccccc2)nn1 125.6, C-H in C 104.7; formed F-C in CF 110.3, C-H in c1ccc(-c2cccnn2)cc1 109.2; ΔH 230.3 - 219.5 = 10.8 kcal/mol